Enthalpies of isomers, computed (isolated molecules, 298.15 K)

**C9H11NO (±0.2 kcal/mol)**

isomer: relative enthalpy (kcal/mol)
Nc1ccc(C/C=C\O)cc1: 0.0
Nc1ccc(C/C=C/O)cc1: 0.9

**C5H8N2O (±0.18 kcal/mol)**

C=C(N)/C=C/C(N)=O: 0.0
C=C(N)/C=C\C(N)=O: 1.7

**C7H6F3NO (±0.2 kcal/mol)**

C#CC/N=C/C=C\OC(F)(F)F: 0.2
C#CC/N=C\C=C/OC(F)(F)F: 3.3
C#CC/N=C\C=C\OC(F)(F)F: 2.6
C#CC/N=C/C=C/OC(F)(F)F: 0.0

**C4H8O3 (±0.3 kcal/mol)**

CO[C@@H](O)/C=C\O: 10.9
OC/C=C\COO: 73.2
OC/C=C(\O)CO: 8.8
CO/C=C/COO: 78.1
CO[C@@H](O)CC=O: 4.5
O=CC[C@@H](O)CO: 0.0

**C9H10O2 (±0.5 kcal/mol)**

C[C@@H](C=O)Oc1ccccc1: 31.6
CCc1ccccc1C(=O)O: 0.0
c1ccc(C[C@@H]2COO2)cc1: 99.9
O=Cc1ccc(CCO)cc1: 22.8

**C7H15NO6S2 (±0.3 kcal/mol)**

CS(=O)(=O)C1([C@@H](O)[C@H](CO)S(N)(=O)=O)CC1: 1.5
CS(=O)(=O)C1([C@@H](O)[C@@H](CO)S(N)(=O)=O)CC1: 0.0

**C9H17NO (±0.2 kcal/mol)**

CC[C@H]1CC[C@@H](C(N)=O)CC1: 1.6
CC[C@H]1CC[C@H](C(N)=O)CC1: 0.0

**C11H14FN (±0.6 kcal/mol)**

Cc1ccc(/C=C/N(C)CF)cc1: 4.2
C/N=C(/CCF)c1ccc(C)cc1: 3.0
C=CC[C@@H](F)Cc1ccc(N)cc1: 0.0